Computed enthalpies of homolysis (isolated molecules, 298.15 K, from a machine-learned potential, ±2 kJ/mol):

**N#CCC1NC1O**

| bond | radicals formed | enthalpy of homolysis (kJ/mol) |
| --- | --- | --- |
| C-C | [CH2]C#N + OC1[CH]N1 | 368.2 |
| C-H | N#C[CH]C1NC1O + hydrogen atom ([H]) | 374.3 |
| O-H | N#CCC1NC1[O] + hydrogen atom ([H]) | 398.0 |
| N-H | N#CCC1[N]C1O + hydrogen atom ([H]) | 412.9 |
| C-H | N#CCC1N[C]1O + hydrogen atom ([H]) | 428.5 |
| C-H | N#CC[C]1NC1O + hydrogen atom ([H]) | 430.9 |
| C-O | N#CCC1[CH]N1 + hydroxyl radical ([OH]) | 434.3 |
| C-C | [C]#N + [CH2]C1NC1O | 494.3 |

**CC(C)(C)c1cccc(S(=O)(=O)NCBr)c1**

| bond | radicals formed | enthalpy of homolysis (kJ/mol) |
| --- | --- | --- |
| C-Br | [CH2]NS(=O)(=O)c1cccc(C(C)(C)C)c1 + bromine atom ([Br]) | 280.9 |
| N-S | CC(C)(C)c1cccc([S](=O)=O)c1 + [NH]CBr | 312.7 |
| C-C | methyl radical ([CH3]) + C[C](C)c1cccc(S(=O)(=O)NCBr)c1 | 318.6 |
| C-S | CC(C)(C)c1c[c]ccc1 + O=[S](=O)NCBr | 364.3 |
| C-N | CC(C)(C)c1cccc(S([NH])(=O)=O)c1 + [CH2]Br | 377.8 |
| C-H | CC(C)(C)c1cccc(S(=O)(=O)N[CH]Br)c1 + hydrogen atom ([H]) | 402.9 |
| C-C | tert-butyl radical (C[C](C)C) + O=S(=O)(NCBr)c1c[c]ccc1 | 419.4 |
| C-H | [CH2]C(C)(C)c1cccc(S(=O)(=O)NCBr)c1 + hydrogen atom ([H]) | 427.3 |
| N-H | CC(C)(C)c1cccc(S(=O)(=O)[N]CBr)c1 + hydrogen atom ([H]) | 440.3 |
| C-H | CC(C)(C)c1[c]ccc(S(=O)(=O)NCBr)c1 + hydrogen atom ([H]) | 467.6 |
| C-H | CC(C)(C)c1c[c]cc(S(=O)(=O)NCBr)c1 + hydrogen atom ([H]) | 472.6 |
| C-H | CC(C)(C)c1[c]c(S(=O)(=O)NCBr)ccc1 + hydrogen atom ([H]) | 472.9 |
| C-H | CC(C)(C)c1cc[c]c(S(=O)(=O)NCBr)c1 + hydrogen atom ([H]) | 479.7 |

**Nc1ncccc1[N+](=O)[O-]**

| bond | radicals formed | enthalpy of homolysis (kJ/mol) |
| --- | --- | --- |
| C-N | Nc1[c]cccn1 + O=[N+][O-] | 312.9 |
| N-H | [NH]c1ncccc1[N+](=O)[O-] + hydrogen atom ([H]) | 437.6 |
| C-H | Nc1n[c]ccc1[N+](=O)[O-] + hydrogen atom ([H]) | 449.6 |
| C-N | amino radical ([NH2]) + O=[N+]([O-])c1[c]nccc1 | 461.6 |
| C-H | Nc1ncc[c]c1[N+](=O)[O-] + hydrogen atom ([H]) | 480.0 |
| C-H | Nc1nc[c]cc1[N+](=O)[O-] + hydrogen atom ([H]) | 483.0 |

**Fc1nc(N=Cc2nnns2)nc2c1COCC2**

| bond | radicals formed | enthalpy of homolysis (kJ/mol) |
| --- | --- | --- |
| C-H | Fc1nc(N=Cc2nnns2)nc2c1[CH]OCC2 + hydrogen atom ([H]) | 333.7 |
| C-H | Fc1nc(N=Cc2nnns2)nc2c1COC[CH]2 + hydrogen atom ([H]) | 377.3 |
| C-N | Fc1n[c]nc2c1COCC2 + [N]=Cc1nnns1 | 396.1 |
| C-H | Fc1nc(N=Cc2nnns2)nc2c1CO[CH]C2 + hydrogen atom ([H]) | 406.9 |
| C-H | Fc1nc(N=[C]c2nnns2)nc2c1COCC2 + hydrogen atom ([H]) | 431.3 |
| C-C | [CH]=Nc1nc(F)c2c(n1)CCOC2 + [c]1nnns1 | 464.3 |
| C-F | fluorine atom ([F]) + [c]1nc(N=Cc2nnns2)nc2c1COCC2 | 527.9 |